Calculated reaction thermochemistry (gas phase, 298.15 K, ±0.8 kcal/mol)

reaction: type | heat of reaction (kcal/mol)
- NCc1c[nH]c2cc(C(N)=O)ccc12 + O ⇌ N + NCc1c[nH]c2cc(C(=O)O)ccc12: hydrolysis of the C(=O)-N bond | -0.2
- NCc1c[nH]c2cc(C(N)=O)ccc12 + ClCl ⇌ NCc1c(Cl)[nH]c2cc(C(N)=O)ccc12 + Cl: chlorination of the aromatic ring | -28.3